## Bond dissociation enthalpy by substituent (calculated, isolated molecules, 298.15 K, ±2 kJ/mol)

substituent	molecule	product	bond dissociation enthalpy (kJ/mol)
H	CC(C)(C)C(C)(O)O	CC(C)(C)C(C)([O])O + [H]	442.8
methylthio	CSCC(O)(O)C(C)(C)C	CSCC([O])(O)C(C)(C)C + [H]	443.6
4-aminophenyl	CC(C)(C)C(O)(O)Cc1ccc(N)cc1	CC(C)(C)C([O])(O)Cc1ccc(N)cc1 + [H]	443.9
2-furyl	CC(C)(C)C(O)(O)Cc1ccco1	CC(C)(C)C([O])(O)Cc1ccco1 + [H]	444.5
4-fluorophenyl	CC(C)(C)C(O)(O)Cc1ccc(F)cc1	CC(C)(C)C([O])(O)Cc1ccc(F)cc1 + [H]	445.0
4-pyridyl	CC(C)(C)C(O)(O)Cc1ccncc1	CC(C)(C)C([O])(O)Cc1ccncc1 + [H]	445.6